## Reaction enthalpies from bond strengths (calculated, isolated molecules, 298.15 K, bond dissociation enthalpies in kcal/mol, ±0.4 kcal/mol)

[SiH3]CCCl + hydrogen peroxide (OO) -> water (O) + O[SiH2]CCCl
Broken: H-Si in [SiH3]CCCl 92.7, O-O in hydrogen peroxide (OO) 50.1
Formed: H-O in water (O) 118.6, Si-O in O[SiH2]CCCl 128.4
ΔH = 142.8 - 247.0 = -104.2 kcal/mol